**Reaction energies (computed, gas phase, 298.15 K, ±4 kJ/mol)**

reaction,type,heat of reaction (kJ/mol)
CC(=O)c1cccc2nc(Sc3ccc(S(C)(=O)=O)nc3)nnc12 + O[N+](=O)[O-] (nitric acid) = CC(=O)c1c([N+](=O)[O-])ccc2nc(Sc3ccc(S(C)(=O)=O)nc3)nnc12 + O (water),nitration of the aromatic ring with nitric acid,-103
CCc1ncccc1C(C)=O + ClCl (chlorine) = CCc1nc(Cl)ccc1C(C)=O + Cl (hydrogen chloride),chlorination of the aromatic ring,-130